Calculated bond dissociation enthalpies (gas phase, 298.15 K, from a machine-learned potential, ±0.5 kcal/mol):

**C1=CC(c2ccco2)C1**

| bond | radicals formed | bond dissociation enthalpy (kcal/mol) |
| --- | --- | --- |
| C-H | C1=C[C](c2ccco2)C1 + hydrogen atom ([H]) | 80.6 |
| C-H | [CH]1C=CC1c1ccco1 + hydrogen atom ([H]) | 91.6 |
| C-C | [CH]1C=CC1 + [c]1ccco1 | 103.4 |
| C-H | [C]1=CC(c2ccco2)C1 + hydrogen atom ([H]) | 111.8 |
| C-H | [C]1=CCC1c1ccco1 + hydrogen atom ([H]) | 112.0 |
| C-H | [c]1ccc(C2C=CC2)o1 + hydrogen atom ([H]) | 119.6 |
| C-H | [c]1coc(C2C=CC2)c1 + hydrogen atom ([H]) | 119.7 |
| C-H | [c]1ccoc1C1C=CC1 + hydrogen atom ([H]) | 120.0 |

**C1=CC(c2cccs2)C1**

| bond | radicals formed | bond dissociation enthalpy (kcal/mol) |
| --- | --- | --- |
| C-H | C1=C[C](c2cccs2)C1 + hydrogen atom ([H]) | 79.6 |
| C-H | [CH]1C=CC1c1cccs1 + hydrogen atom ([H]) | 91.0 |
| C-C | [CH]1C=CC1 + [c]1cccs1 | 99.7 |
| C-H | [C]1=CCC1c1cccs1 + hydrogen atom ([H]) | 111.8 |
| C-H | [C]1=CC(c2cccs2)C1 + hydrogen atom ([H]) | 112.1 |
| C-H | [c]1csc(C2C=CC2)c1 + hydrogen atom ([H]) | 115.1 |
| C-H | [c]1ccsc1C1C=CC1 + hydrogen atom ([H]) | 115.3 |
| C-H | [c]1ccc(C2C=CC2)s1 + hydrogen atom ([H]) | 117.4 |

**C1=CCC1**

| bond | radicals formed | bond dissociation enthalpy (kcal/mol) |
| --- | --- | --- |
| C-H | [CH]1C=CC1 + hydrogen atom ([H]) | 90.8 |
| C-H | [C]1=CCC1 + hydrogen atom ([H]) | 111.5 |

**C=C(C)C1=CC(C#N)C1**

| bond | radicals formed | bond dissociation enthalpy (kcal/mol) |
| --- | --- | --- |
| C-H | C=C(C)C1=C[C](C#N)C1 + hydrogen atom ([H]) | 81.5 |
| C-H | [CH2]C(=C)C1=CC(C#N)C1 + hydrogen atom ([H]) | 90.5 |
| C-H | C=C(C)C1=CC(C#N)[CH]1 + hydrogen atom ([H]) | 94.2 |
| C-C | C=[C]C1=CC(C#N)C1 + methyl radical ([CH3]) | 101.2 |
| C-C | C=C(C)C1=C[CH]C1 + [C]#N | 106.7 |
| C-H | [CH]=C(C)C1=CC(C#N)C1 + hydrogen atom ([H]) | 112.8 |
| C-H | C=C(C)C1=[C]C(C#N)C1 + hydrogen atom ([H]) | 113.6 |
| C-C | C=[C]C + N#CC1C=[C]C1 | 118.8 |

**C=C(C)C1C=C(Br)C1**

| bond | radicals formed | bond dissociation enthalpy (kcal/mol) |
| --- | --- | --- |
| C-H | C=C(C)[C]1C=C(Br)C1 + hydrogen atom ([H]) | 82.1 |
| C-Br | C=C(C)C1C=[C]C1 + bromine atom ([Br]) | 83.8 |
| C-H | [CH2]C(=C)C1C=C(Br)C1 + hydrogen atom ([H]) | 88.9 |
| C-C | C=[C]C + BrC1=C[CH]C1 | 90.8 |
| C-H | C=C(C)C1[CH]C(Br)=C1 + hydrogen atom ([H]) | 92.3 |
| C-C | C=[C]C1C=C(Br)C1 + methyl radical ([CH3]) | 99.8 |
| C-H | [CH]=C(C)C1C=C(Br)C1 + hydrogen atom ([H]) | 112.4 |
| C-H | C=C(C)C1[C]=C(Br)C1 + hydrogen atom ([H]) | 114.0 |

**C=C(C)C1C=CC1**

| bond | radicals formed | bond dissociation enthalpy (kcal/mol) |
| --- | --- | --- |
| C-H | C=C(C)[C]1C=CC1 + hydrogen atom ([H]) | 79.5 |
| C-H | [CH2]C(=C)C1C=CC1 + hydrogen atom ([H]) | 88.5 |
| C-C | C=[C]C + [CH]1C=CC1 | 89.6 |
| C-H | C=C(C)C1[CH]C=C1 + hydrogen atom ([H]) | 90.6 |
| C-C | C=[C]C1C=CC1 + methyl radical ([CH3]) | 99.0 |
| C-H | C=C(C)C1C=[C]C1 + hydrogen atom ([H]) | 111.1 |
| C-H | C=C(C)C1[C]=CC1 + hydrogen atom ([H]) | 111.1 |
| C-H | [CH]=C(C)C1C=CC1 + hydrogen atom ([H]) | 112.0 |